## Computed reaction thermochemistry (gas phase, 298.15 K, machine-learned potential, ±0.6 kcal/mol)

| reaction | type | reaction enthalpy (kcal/mol) | Gibbs energy of reaction (kcal/mol) |
| --- | --- | --- | --- |
| [N-]=[N+]=NCC(=O)O + C#C → O=C(O)Cn1ccnn1 | addition of acetylene to the azide | -65.1 | -52.6 |
| [N-]=[N+]=NCC(=O)O + CO → COC(=O)CN=[N+]=[N-] + O | esterification with methanol | -5.3 | -4.1 |